Effects of one substituent, computed (gas phase, 298.15 K, ±3 kJ/mol)

**Bond dissociation enthalpy**

substituent	molecule	product	bond dissociation enthalpy (kJ/mol)
4-chlorophenyl	N#Cc1ncccc1-c1ccc(Cl)cc1	N#Cc1nc[c]cc1-c1ccc(Cl)cc1 + [H]	475.7
carbamoyl	N#Cc1ncccc1C(N)=O	N#Cc1nc[c]cc1C(N)=O + [H]	476.9
cyano	N#Cc1cccnc1C#N	N#Cc1c[c]cnc1C#N + [H]	479.4
vinyl	C=Cc1cccnc1C#N	C=Cc1c[c]cnc1C#N + [H]	475.4
methylthio	CSc1cccnc1C#N	CSc1c[c]cnc1C#N + [H]	474.9
aminomethyl	N#Cc1ncccc1CN	N#Cc1nc[c]cc1CN + [H]	474.3
acetamido	CC(=O)Nc1cccnc1C#N	CC(=O)Nc1c[c]cnc1C#N + [H]	474.7
H	2-cyanopyridine, N#Cc1ccccn1	N#Cc1cc[c]cn1 + [H]	476.6
trifluoromethyl	N#Cc1ncccc1C(F)(F)F	N#Cc1nc[c]cc1C(F)(F)F + [H]	479.1
hydroxymethyl	N#Cc1ncccc1CO	N#Cc1nc[c]cc1CO + [H]	475.2
ethynyl	C#Cc1cccnc1C#N	C#Cc1c[c]cnc1C#N + [H]	476.7
dimethylamino	CN(C)c1cccnc1C#N	CN(C)c1c[c]cnc1C#N + [H]	471.9

substituent	molecule	product	bond dissociation enthalpy (kJ/mol)
chloro	NCc1cc(Cl)ccn1	NCc1cc(Cl)c[c]n1 + [H]	449.1
isopropyl	CC(C)c1ccnc(CN)c1	CC(C)c1c[c]nc(CN)c1 + [H]	447.3
formyl	NCc1cc(C=O)ccn1	NCc1cc(C=O)c[c]n1 + [H]	450.3
benzyl	NCc1cc(Cc2ccccc2)ccn1	NCc1cc(Cc2ccccc2)c[c]n1 + [H]	447.3
acetyl	CC(=O)c1ccnc(CN)c1	CC(=O)c1c[c]nc(CN)c1 + [H]	449.8
phenyl	NCc1cc(-c2ccccc2)ccn1	NCc1cc(-c2ccccc2)c[c]n1 + [H]	448.5
ethynyl	C#Cc1ccnc(CN)c1	C#Cc1c[c]nc(CN)c1 + [H]	448.7
methoxycarbonyl	COC(=O)c1ccnc(CN)c1	COC(=O)c1c[c]nc(CN)c1 + [H]	449.8
carbamoyl	NCc1cc(C(N)=O)ccn1	NCc1cc(C(N)=O)c[c]n1 + [H]	450.6
methoxy	COc1ccnc(CN)c1	COc1c[c]nc(CN)c1 + [H]	446.8
vinyl	C=Cc1ccnc(CN)c1	C=Cc1c[c]nc(CN)c1 + [H]	448.5
aminomethyl	NCc1ccnc(CN)c1	NCc1c[c]nc(CN)c1 + [H]	447.5
cyano	N#Cc1ccnc(CN)c1	N#Cc1c[c]nc(CN)c1 + [H]	451.0
mercapto	NCc1cc(S)ccn1	NCc1cc(S)c[c]n1 + [H]	448.0
acetamido	CC(=O)Nc1ccnc(CN)c1	CC(=O)Nc1c[c]nc(CN)c1 + [H]	450.1
amino	NCc1cc(N)ccn1	NCc1cc(N)c[c]n1 + [H]	448.0
ethyl	CCc1ccnc(CN)c1	CCc1c[c]nc(CN)c1 + [H]	447.7
methylthio	CSc1ccnc(CN)c1	CSc1c[c]nc(CN)c1 + [H]	446.7
methyl	Cc1ccnc(CN)c1	Cc1c[c]nc(CN)c1 + [H]	447.6
carboxy	NCc1cc(C(=O)O)ccn1	NCc1cc(C(=O)O)c[c]n1 + [H]	450.1
bromo	NCc1cc(Br)ccn1	NCc1cc(Br)c[c]n1 + [H]	448.5
dimethylamino	CN(C)c1ccnc(CN)c1	CN(C)c1c[c]nc(CN)c1 + [H]	447.4
fluoro	NCc1cc(F)ccn1	NCc1cc(F)c[c]n1 + [H]	449.8
hydroxymethyl	NCc1cc(CO)ccn1	NCc1cc(CO)c[c]n1 + [H]	448.2
tert-butyl	CC(C)(C)c1ccnc(CN)c1	CC(C)(C)c1c[c]nc(CN)c1 + [H]	447.1
methylsulfonyl	CS(=O)(=O)c1ccnc(CN)c1	CS(=O)(=O)c1c[c]nc(CN)c1 + [H]	450.1
cyclopropyl	NCc1cc(C2CC2)ccn1	NCc1cc(C2CC2)c[c]n1 + [H]	447.1
hydroxy	NCc1cc(O)ccn1	NCc1cc(O)c[c]n1 + [H]	449.5
trifluoromethyl	NCc1cc(C(F)(F)F)ccn1	NCc1cc(C(F)(F)F)c[c]n1 + [H]	450.6
nitro	NCc1cc([N+](=O)[O-])ccn1	NCc1cc([N+](=O)[O-])c[c]n1 + [H]	452.4
acetoxy	CC(=O)Oc1ccnc(CN)c1	CC(=O)Oc1c[c]nc(CN)c1 + [H]	449.9
H	2-aminomethylpyridine, NCc1ccccn1	NCc1ccc[c]n1 + [H]	446.9

**Proton affinity**

substituent	molecule	product	proton affinity (kJ/mol)
tert-butyl	C=Cc1nc2ccc(C(C)(C)C)cc2[nH]1	C=Cc1[nH]c2cc(C(C)(C)C)ccc2[nH+]1	977.9
cyano	C=Cc1nc2ccc(C#N)cc2[nH]1	C=Cc1[nH]c2cc(C#N)ccc2[nH+]1	925.1
vinyl	C=Cc1ccc2nc(C=C)[nH]c2c1	C=Cc1ccc2[nH+]c(C=C)[nH]c2c1	968.3
acetoxy	C=Cc1nc2ccc(OC(C)=O)cc2[nH]1	C=Cc1[nH]c2cc(OC(C)=O)ccc2[nH+]1	966.7
amino	C=Cc1nc2ccc(N)cc2[nH]1	C=Cc1[nH]c2cc(N)ccc2[nH+]1	983.5
nitro	C=Cc1nc2ccc([N+](=O)[O-])cc2[nH]1	C=Cc1[nH]c2cc([N+](=O)[O-])ccc2[nH+]1	922.7
phenyl	C=Cc1nc2ccc(-c3ccccc3)cc2[nH]1	C=Cc1[nH]c2cc(-c3ccccc3)ccc2[nH+]1	971.7
hydroxy	C=Cc1nc2ccc(O)cc2[nH]1	C=Cc1[nH]c2cc(O)ccc2[nH+]1	968.3
trifluoromethyl	C=Cc1nc2ccc(C(F)(F)F)cc2[nH]1	C=Cc1[nH]c2cc(C(F)(F)F)ccc2[nH+]1	937.9
H	C=Cc1nc2ccccc2[nH]1	C=Cc1[nH]c2ccccc2[nH+]1	965.2
acetyl	C=Cc1nc2ccc(C(C)=O)cc2[nH]1	C=Cc1[nH]c2cc(C(C)=O)ccc2[nH+]1	951.3
methyl	C=Cc1nc2ccc(C)cc2[nH]1	C=Cc1[nH]c2cc(C)ccc2[nH+]1	973.7
ethyl	C=Cc1nc2ccc(CC)cc2[nH]1	C=Cc1[nH]c2cc(CC)ccc2[nH+]1	974.5
aminomethyl	C=Cc1nc2ccc(CN)cc2[nH]1	C=Cc1[nH]c2cc(CN)ccc2[nH+]1	979.6
carbamoyl	C=Cc1nc2ccc(C(N)=O)cc2[nH]1	C=Cc1[nH]c2cc(C(N)=O)ccc2[nH+]1	952.9
fluoro	C=Cc1nc2ccc(F)cc2[nH]1	C=Cc1[nH]c2cc(F)ccc2[nH+]1	950.7
bromo	C=Cc1nc2ccc(Br)cc2[nH]1	C=Cc1[nH]c2cc(Br)ccc2[nH+]1	950.0
hydroxymethyl	C=Cc1nc2ccc(CO)cc2[nH]1	C=Cc1[nH]c2cc(CO)ccc2[nH+]1	976.0
ethynyl	C#Cc1ccc2nc(C=C)[nH]c2c1	C#Cc1ccc2[nH+]c(C=C)[nH]c2c1	957.1
isopropyl	C=Cc1nc2ccc(C(C)C)cc2[nH]1	C=Cc1[nH]c2cc(C(C)C)ccc2[nH+]1	975.9
methoxycarbonyl	C=Cc1nc2ccc(C(=O)OC)cc2[nH]1	C=Cc1[nH]c2cc(C(=O)OC)ccc2[nH+]1	955.4
chloro	C=Cc1nc2ccc(Cl)cc2[nH]1	C=Cc1[nH]c2cc(Cl)ccc2[nH+]1	949.8
formyl	C=Cc1nc2ccc(C=O)cc2[nH]1	C=Cc1[nH]c2cc(C=O)ccc2[nH+]1	941.8
acetamido	C=Cc1nc2ccc(NC(C)=O)cc2[nH]1	C=Cc1[nH]c2cc(NC(C)=O)ccc2[nH+]1	975.6
cyclopropyl	C=Cc1nc2ccc(C3CC3)cc2[nH]1	C=Cc1[nH]c2cc(C3CC3)ccc2[nH+]1	976.9
methoxy	C=Cc1nc2ccc(OC)cc2[nH]1	C=Cc1[nH]c2cc(OC)ccc2[nH+]1	975.8
methylthio	C=Cc1nc2ccc(SC)cc2[nH]1	C=Cc1[nH]c2cc(SC)ccc2[nH+]1	970.6
methylsulfonyl	C=Cc1nc2ccc(S(C)(=O)=O)cc2[nH]1	C=Cc1[nH]c2cc(S(C)(=O)=O)ccc2[nH+]1	934.6
carboxy	C=Cc1nc2ccc(C(=O)O)cc2[nH]1	C=Cc1[nH]c2cc(C(=O)O)ccc2[nH+]1	948.0
mercapto	C=Cc1nc2ccc(S)cc2[nH]1	C=Cc1[nH]c2cc(S)ccc2[nH+]1	961.6
dimethylamino	C=Cc1nc2ccc(N(C)C)cc2[nH]1	C=Cc1[nH]c2cc(N(C)C)ccc2[nH+]1	995.1
benzyl	C=Cc1nc2ccc(Cc3ccccc3)cc2[nH]1	C=Cc1[nH]c2cc(Cc3ccccc3)ccc2[nH+]1	978.5